**Computed bond strengths of C#Cc1cccnc1P(=O)(OC)OC (isolated molecules, 298.15 K, ±2 kJ/mol)**

bond  radicals formed                                   bond dissociation enthalpy (kJ/mol)
C-C   [C]#C + COP(=O)(OC)c1[c]cccn1                     580
C-H   [C]#Cc1cccnc1P(=O)(OC)OC + [H] (hydrogen atom)    552
C-H   C#Cc1c[c]cnc1P(=O)(OC)OC + [H] (hydrogen atom)    474
C-H   C#Cc1[c]ccnc1P(=O)(OC)OC + [H] (hydrogen atom)    474
O-P   C#Cc1cccnc1[P](=O)OC + C[O] (methoxy radical)     460
C-H   C#Cc1cc[c]nc1P(=O)(OC)OC + [H] (hydrogen atom)    452
C-H   C#Cc1cccnc1P(=O)(O[CH2])OC + [H] (hydrogen atom)  417
C-P   C#Cc1[c]nccc1 + CO[P](=O)OC                       394
C-O   C#Cc1cccnc1P([O])(=O)OC + [CH3] (methyl radical)  383